Bond dissociation enthalpies (calculated, isolated molecules, 298.15 K, ±2 kJ/mol):

C#CCNC(=O)OCOC(C)=O:

bond: radicals formed; bond dissociation enthalpy (kJ/mol)
C-H: C#C[CH]NC(=O)OCOC(C)=O + [H] (hydrogen atom); 348.9
C-N: C#C[CH2] + CC(=O)OCOC([NH])=O; 350.1
C-O: C#CCNC(=O)O[CH2] + CC([O])=O; 377.7
C-O: C#CCNC([O])=O + [CH2]OC(C)=O; 381.7
C-C: C#CCNC(=O)OCO[C]=O + [CH3] (methyl radical); 398.2
C-O: C#CCN[C]=O + CC(=O)OC[O]; 403.3
C-O: C#CCNC(=O)OC[O] + C[C]=O (acetyl radical); 403.7
C-H: C#CCNC(=O)OCOC([CH2])=O + [H] (hydrogen atom); 416.6
C-H: C#CCNC(=O)O[CH]OC(C)=O + [H] (hydrogen atom); 424.0
C-N: C#CC[NH] + CC(=O)OCO[C]=O; 427.4
N-H: C#CC[N]C(=O)OCOC(C)=O + [H] (hydrogen atom); 457.2
C-C: [C]#C + [CH2]NC(=O)OCOC(C)=O; 486.1
C-H: [C]#CCNC(=O)OCOC(C)=O + [H] (hydrogen atom); 557.9

C#CCNC(=O)OCS:

C-S: C#CCNC(=O)O[CH2] + [SH] (sulfanyl radical); 313.3
C-H: C#C[CH]NC(=O)OCS + [H] (hydrogen atom); 344.3
C-N: C#C[CH2] + [NH]C(=O)OCS; 347.8
C-O: C#CCNC([O])=O + [CH2]S; 352.0
S-H: C#CCNC(=O)OC[S] + [H] (hydrogen atom); 368.0
C-H: C#CCNC(=O)O[CH]S + [H] (hydrogen atom); 406.3
C-O: C#CCN[C]=O + [O]CS; 414.3
C-N: C#CC[NH] + O=[C]OCS; 428.4
N-H: C#CC[N]C(=O)OCS + [H] (hydrogen atom); 456.8
C-C: [C]#C + [CH2]NC(=O)OCS; 486.3
C-H: [C]#CCNC(=O)OCS + [H] (hydrogen atom); 558.1

C#CCNC(=O)OCSC:

C-S: C#CCNC(=O)O[CH2] + C[S]; 302.9
C-S: C#CCNC(=O)OC[S] + [CH3] (methyl radical); 308.4
C-O: C#CCNC([O])=O + [CH2]SC; 342.6
C-H: C#C[CH]NC(=O)OCSC + [H] (hydrogen atom); 343.8
C-N: C#C[CH2] + CSCOC([NH])=O; 346.1
C-H: C#CCNC(=O)OCS[CH2] + [H] (hydrogen atom); 395.9
C-H: C#CCNC(=O)O[CH]SC + [H] (hydrogen atom); 397.6
C-O: C#CCN[C]=O + CSC[O]; 404.9
C-N: C#CC[NH] + CSCO[C]=O; 424.3
N-H: C#CC[N]C(=O)OCSC + [H] (hydrogen atom); 456.9
C-C: [C]#C + [CH2]NC(=O)OCSC; 486.9
C-H: [C]#CCNC(=O)OCSC + [H] (hydrogen atom); 557.8